**Tautomeric equilibria (calculated, gas phase, 298.15 K, machine-learned potential, ±0.02 eV)**

tautomer A: tautomer B | ΔH (A to B) (eV) | ΔG (A to B) (eV)
- Nc1ccc(NO)nc1: Nc1ccc(=NO)[nH]c1 | 0.266 | 0.266
- Nc1ccc(S)c(S)c1: NC1=CC(=S)C(=S)CC1 | 1.031 | 1.042
- Nc1ccc(S)c(S)c1: N=C1CCC(=S)C(=S)C1 | 1.439 | 1.450
- Nc1ccc(S)c(S)c1: NC1=CC(=S)C(S)C=C1 | 0.894 | 0.896
- Nc1cccc(C(=O)c2ccc[nH]2)c1: Nc1cccc(C(=O)C2C=CC=N2)c1 | 0.991 | 0.977
- Nc1cccc(C(=O)c2ccc[nH]2)c1: Nc1cccc(C(O)=C2C=CC=N2)c1 | 0.664 | 0.676
- Nc1cccc(C(=O)c2ccc[nH]2)c1: Nc1cccc(C(=O)C2=CCC=N2)c1 | 0.953 | 0.939
- Nc1cccc(F)c1O: NC1C=CC=C(F)C1=O | 1.148 | 1.119
- Nc1cccc2cc3c(CO)nnc(Cl)c3nc12: N=c1cccc2cc3c(CO)n[nH]c(Cl)c3nc12 | 1.348 | 1.326
- Nc1ccccc1C(=O)OC=NO: Nc1ccccc1C(=O)OCN=O | 0.660 | 0.678